# Conformers of C[C@H]1S[C@@H](C(=O)Nc2ccncn2)C[C@@H]1Cl, computed (isolated molecules, atoms numbered as in the SMILES, hydrogens last, ±0.1 kcal/mol)

conformer: shape | ΔE (kcal/mol)
1: S3-C4-C5-O6 -174°; C4-C5-N7-C8 177°; C5-N7-C8-C9 1° | 0.00
2: S3-C4-C5-O6 -175°; C4-C5-N7-C8 178°; C5-N7-C8-C9 1° | 0.00
3: S3-C4-C5-O6 102°; C4-C5-N7-C8 175°; C5-N7-C8-C9 3° | 0.66
4: S3-C4-C5-O6 99°; C4-C5-N7-C8 175°; C5-N7-C8-C9 0° | 0.67
5: S3-C4-C5-O6 -157°; C4-C5-N7-C8 176°; C5-N7-C8-C9 0° | 1.14